Calculated conformers (gas phase, atoms numbered as in the SMILES, hydrogens last, ±0.004 eV)

**N#CC[C@H](F)CCC(=O)O**

conformer	shape	energy above the lowest (eV)
1	C2-C3-C4-F5 68°; C3-C4-C6-C7 -177°; C4-C6-C7-C8 71°; C6-C7-C8-O9 1°; C7-C8-O10-H18 -180°	0.000
2	C2-C3-C4-F5 -178°; C3-C4-C6-C7 177°; C4-C6-C7-C8 70°; C6-C7-C8-O9 1°; C7-C8-O10-H18 -180°	0.021
3	C2-C3-C4-F5 -62°; C3-C4-C6-C7 179°; C4-C6-C7-C8 70°; C6-C7-C8-O9 5°; C7-C8-O10-H18 -180°	0.035
4	C2-C3-C4-F5 -172°; C3-C4-C6-C7 -179°; C4-C6-C7-C8 -177°; C6-C7-C8-O9 3°; C7-C8-O10-H18 -180°	0.044
5	C2-C3-C4-F5 73°; C3-C4-C6-C7 -54°; C4-C6-C7-C8 -57°; C6-C7-C8-O9 71°; C7-C8-O10-H18 179°	0.060

**C/C=C/C=C/C(=O)OC**

conformer	shape	energy above the lowest (eV)
1	C2-C3-C4-C5 -180°; C4-C5-C6-O7 0°; C5-C6-O8-C9 -180°	0.000
2	C2-C3-C4-C5 -180°; C4-C5-C6-O7 180°; C5-C6-O8-C9 -180°	0.028
3	C2-C3-C4-C5 30°; C4-C5-C6-O7 0°; C5-C6-O8-C9 -180°	0.140
4	C2-C3-C4-C5 28°; C4-C5-C6-O7 178°; C5-C6-O8-C9 -180°	0.166

**C/C=C\C=C/C(=O)OC**

conformer	shape	energy above the lowest (eV)
1	C2-C3-C4-C5 -178°; C4-C5-C6-O7 -2°; C5-C6-O8-C9 -180°	0.000
2	C2-C3-C4-C5 178°; C4-C5-C6-O7 -176°; C5-C6-O8-C9 -179°	0.070
3	C2-C3-C4-C5 -51°; C4-C5-C6-O7 -7°; C5-C6-O8-C9 179°	0.191
4	C2-C3-C4-C5 50°; C4-C5-C6-O7 -153°; C5-C6-O8-C9 180°	0.231